## Electron affinities of radicals, calculated (isolated molecules, 298.15 K, ±0.4 kcal/mol)

{"radical": "[N-]=[N+]=NCCC[O]", "anion": "[N-]=[N+]=NCCC[O-]", "electron_affinity_kcal_per_mol": 50.7}
{"radical": "[N-]=[N+]=NCC[O]", "anion": "[N-]=[N+]=NCC[O-]", "electron_affinity_kcal_per_mol": 53.6}